Enthalpies of isomers (computed, isolated molecules, 298.15 K, ±0.016 eV)

C5H12N4OS:

isomer: ΔH relative to the lowest isomer listed (eV)
- NN[C@@H]1CSCN[C@H]1C(N)=O: 0.000
- CC(=O)NNC(=S)NN(C)C: 0.786

C15H29OP:

- CC(C)[C@@H]1CC[C@H]2COCC[C@@H]2[C@@]1(C)P(C)C: 0.000
- CC(C)[C@@H]1CC[C@@H]2COCC[C@@H]2[C@@]1(C)P(C)C: 0.153
- CC(C)[C@@H]1CC[C@@H]2COCC[C@@H]2[C@]1(C)P(C)C: 0.178
- CC(C)[C@@H]1CC[C@@H]2COCC[C@H]2[C@@]1(C)P(C)C: 0.343